Computed vibrations of OC[C@H](Br)Cc1ccco1, C7H9BrO2 (isolated molecules, harmonic)

Harmonic vibrations (cm^-1): 35, 49, 88, 128, 189, 222, 289, 347, 348, 390, 573, 610, 641, 656, 746, 765, 826, 873, 882, 900, 919, 956, 990, 1029, 1075, 1110, 1129, 1169, 1186, 1211, 1241, 1251, 1283, 1347, 1360, 1403, 1424, 1427, 1474, 1502, 1549, 1645, 3040, 3072, 3099, 3114, 3135, 3259, 3269, 3293, 3802
Zero-point energy: 94.8 kcal/mol
Entropy at 298.15 K (vibrations below 60 cm^-1 counted as 60): 424.0 J/(mol K)
Rotational constants (GHz): 2.206, 0.449, 0.402